# Computed proton affinities (gas phase, 298.15 K, from a machine-learned potential, ±2 kJ/mol)

## Cc1ccncc1C#N

ion formed: atom; proton affinity (kJ/mol)
Cc1cc[nH+]cc1C#N: N; 894.5
Cc1ccncc1C#[NH+]: N; 797.4

## COc1ccc(-c2cncs2)cc1

COc1ccc(-c2c[nH+]cs2)cc1: N; 935.8
C[OH+]c1ccc(-c2cncs2)cc1: O; 776.7

## O=Cc1csc(-c2ccccc2)n1

O=Cc1csc(-c2ccccc2)[nH+]1: N; 917.8
[OH+]=Cc1csc(-c2ccccc2)n1: O; 864.4

## CC(C=O)N=[N+]=[N-]

CC(C=[OH+])N=[N+]=[N-]: O; 791.4

## Cc1sc(C(F)Cl)cc1S(N)(=O)=O

Cc1sc(C(F)Cl)cc1S(N)(=O)=[OH+]: O; 809.0

## N#Cc1cc(CN)ccn1

N#Cc1cc(CN)cc[nH+]1: N; 901.7
N#Cc1cc(C[NH3+])ccn1: N; 861.7
[NH+]#Cc1cc(CN)ccn1: N; 819.0

## C=Cc1cnnc(C(=O)O)n1

C=Cc1cn[nH+]c(C(=O)O)n1: N; 891.6
C=Cc1c[nH+]nc(C(=O)O)n1: N; 858.3
C=Cc1cnnc(C(=O)O)[nH+]1: N; 855.4
C=Cc1cnnc(C(O)=[OH+])n1: O; 829.9

## CC(=O)OCCCCCS(C)(=O)=O

CC(=[OH+])OCCCCCS(C)(=O)=O: O; 903.1
CC(=O)OCCCCCS(C)(=O)=[OH+]: O; 902.1